Conformers, calculated (isolated molecules, atoms numbered as in the SMILES, hydrogens last, ±0.004 eV)

CC[C@H]1C[C@H](C(=O)O)CCC1=O

conformer: shape | energy above the lowest (eV)
1: C1-C2-C3-C4 168°; C4-C5-C6-O7 -128°; C5-C6-O8-H22 179° | 0.000
2: C1-C2-C3-C4 166°; C4-C5-C6-O7 5°; C5-C6-O8-H22 -178° | 0.007
3: C1-C2-C3-C4 64°; C4-C5-C6-O7 4°; C5-C6-O8-H22 -178° | 0.021
4: C1-C2-C3-C4 175°; C4-C5-C6-O7 -109°; C5-C6-O8-H22 -178° | 0.058
5: C1-C2-C3-C4 176°; C4-C5-C6-O7 -14°; C5-C6-O8-H22 178° | 0.062

CC[C@H]1C[C@@H](C(=O)O)CCC1=O

1: C1-C2-C3-C4 166°; C4-C5-C6-O7 109°; C5-C6-O8-H22 179° | 0.000
2: C1-C2-C3-C4 165°; C4-C5-C6-O7 11°; C5-C6-O8-H22 -178° | 0.003
3: C1-C2-C3-C4 64°; C4-C5-C6-O7 108°; C5-C6-O8-H22 178° | 0.013
4: C1-C2-C3-C4 63°; C4-C5-C6-O7 12°; C5-C6-O8-H22 -179° | 0.015
5: C1-C2-C3-C4 -54°; C4-C5-C6-O7 -118°; C5-C6-O8-H22 -180° | 0.057

CC[C@H]1C[C@H](C(F)(F)F)CCC1=O

1: C1-C2-C3-C4 173°; C4-C5-C6-F7 -61° | 0.000
2: C1-C2-C3-C4 64°; C4-C5-C6-F7 -64° | 0.036
3: C1-C2-C3-C4 -55°; C4-C5-C6-F7 56° | 0.059
4: C1-C2-C3-C4 69°; C4-C5-C6-F7 -177° | 0.086
5: C1-C2-C3-C4 -56°; C4-C5-C6-F7 -57° | 0.089

CC[C@H]1C[C@@H](C(F)(F)F)CCC1=O

1: C1-C2-C3-C4 165°; C4-C5-C6-F7 -58° | 0.000
2: C1-C2-C3-C4 63°; C4-C5-C6-F7 -178° | 0.013
3: C1-C2-C3-C4 -55°; C4-C5-C6-F7 -59° | 0.028
4: C1-C2-C3-C4 -57°; C4-C5-C6-F7 -173° | 0.132
5: C1-C2-C3-C4 162°; C4-C5-C6-F7 67° | 0.156